## Geometry, calculated (gas phase, Å, at the energy minimum)

26
C7H14N2O3
H -0.1993 -1.5006 -2.0404
C 0.1078 0.9367 -1.3937
H 0.7475 -2.7263 1.1326
O 2.2237 3.4514 -2.3778
C 0.2994 -1.7422 1.2730
H 0.9645 -1.1427 1.8875
H -2.6349 -0.6666 2.4253
H -0.8857 -2.2830 2.9530
H -1.6686 -2.6142 1.4139
H -0.3261 -2.8633 -0.9381
N 0.2009 -1.0865 -0.0205
C -1.0595 -1.8826 1.9482
H -1.6052 -1.6370 -0.9644
C 0.3119 2.4502 -1.3448
O 2.5226 2.5733 -0.3647
C 0.4245 0.2423 -0.0837
O 0.8718 0.8731 0.8802
N -1.7627 -0.6059 1.9194
H 1.9803 2.0587 0.2692
H -0.1293 2.8432 -0.4287
H -1.2039 0.1159 2.3576
H 0.7045 0.4961 -2.1952
C -0.5290 -1.8005 -1.0511
H -0.1865 2.9038 -2.1964
C 1.7671 2.8772 -1.4245
H -0.9358 0.7298 -1.6360
SMILES: CN(CCN)C(=O)CCC(=O)O

21
C6H11NO2S
H -0.0545 -0.0729 1.9023
H 1.5964 -1.3660 -1.2222
H -0.1920 0.9561 -0.3539
O -2.3227 1.0514 1.8092
H 1.0235 -1.3220 1.2755
H -2.2076 0.0839 -0.4380
H -3.3296 -1.2736 -0.0679
C 2.1542 0.7312 -1.5339
H 1.7739 1.5608 -2.1273
H 1.9340 2.0129 0.3303
H 0.4181 -0.5440 -2.2592
H 2.6587 0.4104 0.5720
O -3.8813 -0.4284 2.1334
C 0.2001 -0.6532 1.0161
S -1.1521 -1.8029 0.6486
C 0.5990 0.2367 -0.1353
C 1.9495 0.9854 -0.0246
C 1.1174 -0.4098 -1.4373
C -2.4913 -0.6795 0.2790
N -2.9490 0.0432 1.5077
H 3.1553 0.4803 -1.8746
SMILES: O=[N+]([O-])CSCC1CCC1

13
C3H8BrP
H -1.1988 0.9257 1.8545
H 0.6064 -0.2034 -2.3041
H 0.4965 1.4885 -1.8227
P -0.8564 0.0946 -0.3958
H -1.1134 -1.8636 1.0113
H 0.5236 0.9956 1.4232
H -0.6209 2.1893 0.7709
C 0.5926 0.4701 -1.4480
H -0.4288 -2.2863 -0.5632
C -0.4913 1.1461 1.0563
H 1.5292 0.3740 -0.8995
C -0.4034 -1.5618 0.2462
Br 1.3647 -1.7687 1.0710
SMILES: CP(C)CBr

44
C12H20BN7O4
H -2.2296 -2.1223 -2.1070
H -2.8221 -0.8944 -1.0012
N -0.3514 -4.7409 0.8657
C -0.4030 -0.4857 0.3332
H 0.9639 -2.7437 -0.2335
C 1.5285 4.2289 1.5394
C -1.3506 -0.1772 -2.3698
C 1.8139 2.8631 1.7385
H 0.6481 -2.1896 -1.8720
H 1.7588 1.3927 -1.6568
O -1.2214 2.7711 2.3600
N 3.2506 4.1383 2.7596
H 4.0114 4.4957 3.3043
H -1.2251 -0.1432 0.9658
N -1.2631 -6.6962 0.5000
N -0.2987 -3.9318 -1.3576
H 0.7195 4.6870 0.9992
C 1.4256 0.4753 -1.1670
H -0.6393 1.7158 -2.1532
C -0.5893 -4.8430 -0.4236
N -0.9859 0.9794 -1.5470
B -1.2619 2.3369 1.0746
H -2.1004 2.9764 2.6875
O -2.4408 2.2360 0.4135
H -2.0974 0.1528 -3.0908
C 0.0529 0.7012 -0.5291
H 0.4108 -0.7608 1.0050
C 2.9384 2.8382 2.5346
O 1.1881 1.7509 1.2833
H 0.4084 2.7905 -0.3192
C 0.1846 -2.6093 -0.9829
H -0.6482 -4.1011 -2.2821
O -1.1491 -5.9849 -0.7767
H -1.4429 -2.3290 0.3158
H 2.1627 0.2140 -0.4115
C -1.9229 -1.2749 -1.4898
H -2.2582 1.8170 -0.4514
N 2.4175 4.9987 2.1690
H 3.5042 2.0217 2.9428
C 0.1221 1.9662 0.3536
H 1.4060 -0.3120 -1.9167
N -0.7949 -5.9344 1.3602
C -0.9221 -1.7141 -0.4216
H -0.4977 -0.5591 -2.9451
SMILES: C[C@]1([C@H](Oc2cn[nH]c2)B(O)O)C[C@H](CNc2nnno2)CCN1

44
C12H20BN7O4
N 1.2440 -0.5453 1.5739
H 1.5828 0.4130 1.5871
C 0.1694 -0.1625 -0.6386
N 0.3244 -0.6664 -3.6204
C 2.5210 -1.0034 -0.5127
C -0.9143 0.5369 1.5241
H 2.9454 0.0062 -0.5504
H -0.3365 0.0902 -3.6333
H 1.8182 0.4557 -2.7585
N -2.5624 4.4346 1.6287
H 3.1805 -1.2890 1.5273
H -1.8318 0.6501 0.9381
C 1.4866 -0.5828 -2.7487
C -0.7457 -1.8707 0.9691
C -0.0410 -0.5220 0.8404
H 0.5064 -0.5493 3.3255
N -1.3507 -2.0405 -4.5769
O -0.1661 1.7755 1.4529
O 0.5462 -2.9385 -3.8866
H -3.0057 2.4363 2.0669
H 3.2573 -1.6810 -0.9513
C 2.2661 -1.3804 0.9421
H -2.5382 0.2703 4.4789
N -0.3277 -3.9708 -4.4717
H -0.7877 -0.2457 -1.1611
O -2.4657 0.4824 3.5449
C 1.2251 -1.0336 -1.3155
H 0.6068 4.4692 0.8554
C -2.2584 3.1418 1.7511
C -0.3818 4.1586 1.1388
H 1.9509 -2.4228 1.0069
H -1.4078 6.0126 1.1172
O -0.2810 -0.3419 3.8679
C -0.1757 -1.8439 -4.0173
N -1.3574 -3.3783 -4.8289
H -1.7532 -1.8003 0.5582
N -1.4193 5.0216 1.2637
H 0.4851 0.8840 -0.6932
C -0.8982 2.9198 1.4522
H -0.2253 -2.6558 0.4251
H 0.8730 -2.0690 -1.3584
B -1.2239 0.1985 3.0637
H -0.8148 -2.1777 2.0114
H 2.2813 -1.1856 -3.1881
SMILES: C[C@]1([C@H](Oc2cn[nH]c2)B(O)O)C[C@@H](CNc2nnno2)CCN1

44
C12H20BN7O4
C 1.0974 -1.6085 -0.0934
H -1.7223 -1.5146 -0.4551
C -3.1447 -0.2120 0.4499
C 1.7232 0.6394 0.8875
H -3.1476 -0.7168 1.4165
H -0.6944 -0.5940 1.5939
C 3.8378 -0.4760 1.1491
O 2.5458 2.9753 0.2161
N 0.6845 0.5629 -1.2651
H 1.6368 0.3270 1.9315
H 1.0898 -2.0991 0.8807
O 3.0655 0.3668 0.4178
H 0.4026 -2.1434 -0.7384
N 5.7150 -1.5953 1.7206
H -0.8467 1.0394 0.9507
H 4.8838 -2.5108 3.3202
H -3.2909 0.8512 0.6368
H 2.0956 -1.7090 -0.5162
N -4.2925 -0.6911 -0.3038
H -0.2499 0.6920 -3.1075
N -5.8228 1.8129 -2.1661
O -4.8716 1.3817 -1.1267
C -4.9882 0.0705 -1.1562
C -0.3428 0.1054 -2.1946
C 0.7060 -0.1330 0.0299
H -1.8664 1.3789 -1.3931
H 3.2819 2.4098 -0.0348
N -6.3202 0.7715 -2.6218
H 0.4810 3.7897 1.1040
C -0.6792 -0.0019 0.6745
H 2.6693 -1.3693 2.8566
C -1.7131 0.3119 -1.5745
H 1.5995 0.4741 -1.6918
C 5.1890 -0.7391 0.8504
H 5.7825 -0.3399 0.0469
C -1.8108 -0.4409 -0.2521
B 1.5485 2.2253 0.7474
H -4.3834 -1.6784 -0.4700
N 4.7177 -1.8759 2.5633
H -2.4832 -0.0249 -2.2713
O 0.4401 2.8406 1.2434
N -5.8501 -0.3700 -2.0497
H -0.2297 -0.9513 -2.4743
C 3.5572 -1.2309 2.2689
SMILES: C[C@]1([C@@H](Oc2cn[nH]c2)B(O)O)C[C@@H](CNc2nnno2)CCN1